Bonds broken and formed (computed, gas phase, 298.15 K, bond dissociation enthalpies in kcal/mol, from a machine-learned potential, ±0.5 kcal/mol)

CN(C)COC(=O)C(N)N(C)C + hydrogen sulfide (S) → CN(C)COC(=O)C(N)S + dimethylamine (CNC): ΔH 3.1 kcal/mol
  broken: C-N in CN(C)COC(=O)C(N)N(C)C 62.6, S-H in hydrogen sulfide (S) 90.9
  formed: C-S in CN(C)COC(=O)C(N)S 56.6, N-H in dimethylamine (CNC) 93.8

CCNC(=O)C(N)[N+](=O)[O-] + hydrogen peroxide (OO) → CCNC(=O)O + NC(O)[N+](=O)[O-]: ΔH -73.0 kcal/mol
  broken: C-C in CCNC(=O)C(N)[N+](=O)[O-] 71.5, O-O in hydrogen peroxide (OO) 50.1
  formed: C-O in CCNC(=O)O 109.3, C-O in NC(O)[N+](=O)[O-] 85.3

COCC(O)CS(C)(=O)=O + chloromethane (CCl) → CCOC + CS(=O)(=O)CC(O)Cl: ΔH -1.5 kcal/mol
  broken: C-C in COCC(O)CS(C)(=O)=O 81.8, C-Cl in chloromethane (CCl) 83.6
  formed: C-C in CCOC 87.2, C-Cl in CS(=O)(=O)CC(O)Cl 79.7

O=C(O)COC(=O)O + chlorine (ClCl) → hydrogen chloride (Cl) + O=C(O)OC(Cl)C(=O)O: ΔH -23.6 kcal/mol
  broken: H-C in O=C(O)COC(=O)O 93.7, Cl-Cl in chlorine (ClCl) 57.8
  formed: H-Cl in hydrogen chloride (Cl) 103.0, C-Cl in O=C(O)OC(Cl)C(=O)O 72.1

NC(=O)CNCBr + hydrogen fluoride (F) → NF + O=CCNCBr: ΔH 75.9 kcal/mol
  broken: N-C in NC(=O)CNCBr 100.3, F-H in hydrogen fluoride (F) 136.3
  formed: N-F in NF 69.7, C-H in O=CCNCBr 91.0